Reaction thermochemistry, calculated (gas phase, 298.15 K, ±0.7 kcal/mol):

reaction: type; heat of reaction (kcal/mol); Gibbs energy of reaction (kcal/mol)
- CC(=O)OCCF + C = CCOC(C)=O + CF: exchange of groups with methane; 4.2; 2.8
- CC(=O)OCCF + ClCl = O=C(CCl)OCCF + Cl: chlorination of a saturated carbon; -22.8; -21.9
- CC(=O)OCCF + O = CC(=O)O + OCCF: hydrolysis of the C(=O)-O bond; 2.5; 1.4
- CC(=O)OCCF + ClCl = CC(=O)OCC(F)Cl + Cl: chlorination of a saturated carbon; -30.5; -29.8
- CC(=O)OCCOC(F)(F)F + C = CCOC(C)=O + COC(F)(F)F: exchange of groups with methane; 3.5; 0.5
- CC(=O)OCCOC(F)(F)F + ClCl = CC(=O)OCC(Cl)OC(F)(F)F + Cl: chlorination of a saturated carbon; -28.8; -27.9
- CC(=O)OCCOC(F)(F)F + C = CCOC(F)(F)F + COC(C)=O: exchange of groups with methane; 3.1; 0.2
- CC(=O)OCCOC(F)(F)F + ClCl = O=C(CCl)OCCOC(F)(F)F + Cl: chlorination of a saturated carbon; -22.6; -21.5
- CC(=O)OCCOC(F)(F)F + O = CC(=O)O + OCCOC(F)(F)F: hydrolysis of the C(=O)-O bond; 2.5; 0.8
- CC(=O)OCCOS(=O)(=O)O + C = CCOS(=O)(=O)O + COC(C)=O: exchange of groups with methane; 8.1; 3.6
- CC(=O)OCCOS(=O)(=O)O + O = CC(=O)OCCO + O=S(=O)(O)O: hydrolysis of the sulfonate or sulfate; 8.6; 5.8
- CC(=O)OCCOS(=O)(=O)O + ClCl = O=C(CCl)OCCOS(=O)(=O)O + Cl: chlorination of a saturated carbon; -21.2; -20.6
- CC(=O)OCCOS(=O)(=O)O + O = CC(=O)O + O=S(=O)(O)OCCO: hydrolysis of the C(=O)-O bond; 4.0; 2.1
- CC(=O)OCCOS(=O)(=O)O + ClCl = CC(=O)OC(Cl)COS(=O)(=O)O + Cl: chlorination of a saturated carbon; -25.9; -25.2
- CC(=O)OCCOc1ccccc1 + ClCl = CC(=O)OCCOc1ccc(Cl)cc1 + Cl: chlorination of the aromatic ring; -28.9; -28.0
- CC(=O)OCCOc1ccccc1 + O[N+](=O)[O-] = CC(=O)OCCOc1ccc([N+](=O)[O-])cc1 + O: nitration of the aromatic ring with nitric acid; -31.5; -29.6
- CC(=O)OCCOc1ccccc1 + C = CCOc1ccccc1 + COC(C)=O: exchange of groups with methane; 3.7; 0.8
- CC(=O)OCCOc1ccccc1 + O[N+](=O)[O-] = CC(=O)OCCOc1cccc([N+](=O)[O-])c1 + O: nitration of the aromatic ring with nitric acid; -30.8; -29.2
- CC(=O)OCCOc1ccccc1 + ClCl = CC(=O)OCC(Cl)Oc1ccccc1 + Cl: chlorination of a saturated carbon; -31.3; -30.6
- CC(=O)OCCOc1ccccc1 + ClCl = CC(=O)OCCOc1cccc(Cl)c1 + Cl: chlorination of the aromatic ring; -29.5; -28.8
- CC(=O)OCCOc1ccccc1 + ClCl = O=C(CCl)OCCOc1ccccc1 + Cl: chlorination of a saturated carbon; -22.9; -21.9
- CC(=O)OCCOc1ccccc1 + O = CC(=O)O + OCCOc1ccccc1: hydrolysis of the C(=O)-O bond; 2.4; 0.6